**Effects of one substituent, calculated (gas phase, 298.15 K, ±0.5 kcal/mol)**

Bond dissociation enthalpy

| substituent | molecule | product | bond dissociation enthalpy (kcal/mol) |
| --- | --- | --- | --- |
| dimethylamino | C=CCC(=O)CN(C)C | C=CCC(=O)[CH]N(C)C + [H] | 77.7 |
| methylsulfonyl | C=CCC(=O)CS(C)(=O)=O | C=CCC(=O)[CH]S(C)(=O)=O + [H] | 99.5 |
| dimethylphosphino | C=CCC(=O)CP(C)C | C=CCC(=O)[CH]P(C)C + [H] | 89.3 |
| chloro | C=CCC(=O)CCl | C=CCC(=O)[CH]Cl + [H] | 89.6 |
| vinyl | C=CCC(=O)CC=C | C=C[CH]C(=O)CC=C + [H] | 80.4 |
| carbamoyl | C=CCC(=O)CC(N)=O | C=CCC(=O)[CH]C(N)=O + [H] | 91.0 |
| isopropyl | C=CCC(=O)CC(C)C | C=CCC(=O)[CH]C(C)C + [H] | 92.1 |
| fluoro | C=CCC(=O)CF | C=CCC(=O)[CH]F + [H] | 91.1 |

Proton affinity

| substituent | molecule | product | proton affinity (kcal/mol) |
| --- | --- | --- | --- |
| H | CC(O)CS | CC([OH2+])CS | 192.9 |
| hydroxy | OCC(O)CS | OCC([OH2+])CS | 196.1 |
| methoxy | COCC(O)CS | COCC([OH2+])CS | 200.1 |
| ethyl | CCCC(O)CS | CCCC([OH2+])CS | 195.4 |
| trifluoromethyl | OC(CS)CC(F)(F)F | [OH2+]C(CS)CC(F)(F)F | 188.2 |
| ethynyl | C#CCC(O)CS | C#CCC([OH2+])CS | 194.3 |
| chloro | OC(CS)CCl | [OH2+]C(CS)CCl | 190.0 |
| vinyl | C=CCC(O)CS | C=CCC([OH2+])CS | 195.9 |

| substituent | molecule | product | proton affinity (kcal/mol) |
| --- | --- | --- | --- |
| 2-hydroxyethyl | N#CC(O)(CN)CCO | [NH+]#CC(O)(CN)CCO | 192.2 |
| isopropenyl | C=C(C)C(O)(C#N)CN | C=C(C)C(O)(C#[NH+])CN | 192.6 |
| methyl | CC(O)(C#N)CN | CC(O)(C#[NH+])CN | 191.3 |
| fluoro | N#CC(O)(F)CN | [NH+]#CC(O)(F)CN | 182.9 |
| trifluoromethoxy | N#CC(O)(CN)OC(F)(F)F | [NH+]#CC(O)(CN)OC(F)(F)F | 183.3 |
| methylsulfonyl | CS(=O)(=O)C(O)(C#N)CN | CS(=O)(=O)C(O)(C#[NH+])CN | 184.9 |
| H | N#CC(O)CN | [NH+]#CC(O)CN | 188.4 |